**Conformers of CP(C)[C@H](Br)CC[S@](C)=O, calculated (isolated molecules, atoms numbered as in the SMILES, hydrogens last, ±0.4 kJ/mol)**

conformer: shape, energy above the lowest (kJ/mol)
1: C1-P2-C4-Br5 -51°; P2-C4-C6-C7 -171°; C4-C6-C7-S8 63°; C6-C7-S8-C9 173°, 0.00
2: C1-P2-C4-Br5 -49°; P2-C4-C6-C7 -169°; C4-C6-C7-S8 165°; C6-C7-S8-C9 66°, 3.27
3: C1-P2-C4-Br5 -56°; P2-C4-C6-C7 -65°; C4-C6-C7-S8 -76°; C6-C7-S8-C9 176°, 3.47
4: C1-P2-C4-Br5 -67°; P2-C4-C6-C7 -170°; C4-C6-C7-S8 83°; C6-C7-S8-C9 78°, 4.64
5: C1-P2-C4-Br5 -61°; P2-C4-C6-C7 63°; C4-C6-C7-S8 175°; C6-C7-S8-C9 174°, 6.41